Conformers (computed, isolated molecules, atoms numbered as in the SMILES, hydrogens last, ±0.1 kcal/mol):

**CO[C@@H]1CC[C@@H](CCO)S[C@@H]1NN**

| conformer | shape | energy above the lowest (kcal/mol) |
| --- | --- | --- |
| 1 | C1-O2-C3-C4 -178°; C5-C6-C7-C8 -62°; C6-C7-C8-O9 -55°; C7-C8-O9-H27 -65°; S10-C11-N12-N13 51°; O2 on C3 equatorial; C7 on C6 equatorial; N12 on C11 axial | 0.00 |
| 2 | C1-O2-C3-C4 -162°; C5-C6-C7-C8 -169°; C6-C7-C8-O9 -78°; C7-C8-O9-H27 64°; S10-C11-N12-N13 157°; O2 on C3 equatorial; C7 on C6 equatorial; N12 on C11 axial; hydrogen bond N13-H···O2 2.21 Å | 2.06 |
| 3 | C1-O2-C3-C4 -161°; C5-C6-C7-C8 -71°; C6-C7-C8-O9 74°; C7-C8-O9-H27 175°; S10-C11-N12-N13 156°; O2 on C3 equatorial; C7 on C6 equatorial; N12 on C11 axial; hydrogen bond N13-H···O2 2.20 Å | 3.65 |
| 4 | C1-O2-C3-C4 -161°; C5-C6-C7-C8 60°; C6-C7-C8-O9 -179°; C7-C8-O9-H27 -64°; S10-C11-N12-N13 156°; O2 on C3 equatorial; C7 on C6 equatorial; N12 on C11 axial; hydrogen bond N13-H···O2 2.20 Å | 3.88 |
| 5 | C1-O2-C3-C4 -130°; C5-C6-C7-C8 -66°; C6-C7-C8-O9 73°; C7-C8-O9-H27 178°; S10-C11-N12-N13 52° | 4.33 |

**CO[C@@H]1CC[C@H](CCO)S[C@H]1NN**

| conformer | shape | energy above the lowest (kcal/mol) |
| --- | --- | --- |
| 1 | C1-O2-C3-C4 -172°; C5-C6-C7-C8 -176°; C6-C7-C8-O9 -52°; C7-C8-O9-H27 79°; S10-C11-N12-N13 -58°; O2 on C3 axial; C7 on C6 equatorial; N12 on C11 axial | 0.00 |
| 2 | C1-O2-C3-C4 -78°; C5-C6-C7-C8 59°; C6-C7-C8-O9 55°; C7-C8-O9-H27 177°; S10-C11-N12-N13 -56°; O2 on C3 axial; C7 on C6 equatorial; N12 on C11 axial | 1.57 |
| 3 | C1-O2-C3-C4 -74°; C5-C6-C7-C8 -52°; C6-C7-C8-O9 -70°; C7-C8-O9-H27 57°; S10-C11-N12-N13 -161°; O2 on C3 axial; C7 on C6 equatorial; N12 on C11 axial | 2.39 |
| 4 | C1-O2-C3-C4 -78°; C5-C6-C7-C8 170°; C6-C7-C8-O9 -61°; C7-C8-O9-H27 -66°; S10-C11-N12-N13 -159°; O2 on C3 axial; C7 on C6 equatorial; N12 on C11 axial | 2.72 |
| 5 | C1-O2-C3-C4 -68°; C5-C6-C7-C8 -85°; C6-C7-C8-O9 52°; C7-C8-O9-H27 -75°; S10-C11-N12-N13 -159°; O2 on C3 axial; C7 on C6 equatorial; N12 on C11 axial | 2.89 |

**CO[C@@H]1CC[C@@H](CCl)C[C@@H]([Si](C)(C)C)[C@@H]1Sc1cncs1**

| conformer | shape | energy above the lowest (kcal/mol) |
| --- | --- | --- |
| 1 | C1-O2-C3-C4 -162°; C5-C6-C7-Cl8 -170°; C9-C10-Si11-C12 172°; C10-C15-S16-C17 151°; C15-S16-C17-C18 -97° | 0.00 |
| 2 | C1-O2-C3-C4 -163°; C5-C6-C7-Cl8 -62°; C9-C10-Si11-C12 174°; C10-C15-S16-C17 154°; C15-S16-C17-C18 102° | 0.46 |
| 3 | C1-O2-C3-C4 -164°; C5-C6-C7-Cl8 69°; C9-C10-Si11-C12 57°; C10-C15-S16-C17 152°; C15-S16-C17-C18 97° | 2.11 |
| 4 | C1-O2-C3-C4 -165°; C5-C6-C7-Cl8 -62°; C9-C10-Si11-C12 -56°; C10-C15-S16-C17 -72°; C15-S16-C17-C18 -97° | 2.40 |
| 5 | C1-O2-C3-C4 -158°; C5-C6-C7-Cl8 -175°; C9-C10-Si11-C12 -154°; C10-C15-S16-C17 164°; C15-S16-C17-C18 110° | 2.63 |

**CO[C@@H]1CC[C@@H](CCl)C[C@@H]([Si](C)(C)C)[C@H]1Sc1cncs1**

| conformer | shape | energy above the lowest (kcal/mol) |
| --- | --- | --- |
| 1 | C1-O2-C3-C4 -152°; C5-C6-C7-Cl8 63°; C9-C10-Si11-C12 -74°; C10-C15-S16-C17 -157°; C15-S16-C17-C18 -102° | 0.00 |
| 2 | C1-O2-C3-C4 -149°; C5-C6-C7-Cl8 63°; C9-C10-Si11-C12 -74°; C10-C15-S16-C17 -162°; C15-S16-C17-C18 -109° | 0.36 |
| 3 | C1-O2-C3-C4 -66°; C5-C6-C7-Cl8 -66°; C9-C10-Si11-C12 -76°; C10-C15-S16-C17 -166°; C15-S16-C17-C18 76° | 0.64 |
| 4 | C1-O2-C3-C4 -85°; C5-C6-C7-Cl8 -62°; C9-C10-Si11-C12 -68°; C10-C15-S16-C17 68°; C15-S16-C17-C18 -110° | 2.23 |
| 5 | C1-O2-C3-C4 -70°; C5-C6-C7-Cl8 -66°; C9-C10-Si11-C12 -77°; C10-C15-S16-C17 -170°; C15-S16-C17-C18 41° | 2.71 |

**CO[C@@H]1CC[C@@H](CCl)C[C@H]([Si](C)(C)C)[C@H]1Sc1cncs1**

| conformer | shape | energy above the lowest (kcal/mol) |
| --- | --- | --- |
| 1 | C1-O2-C3-C4 -87°; C5-C6-C7-Cl8 -168°; C9-C10-Si11-C12 41°; C10-C15-S16-C17 -69°; C15-S16-C17-C18 100° | 0.00 |
| 2 | C1-O2-C3-C4 -146°; C5-C6-C7-Cl8 -64°; C9-C10-Si11-C12 -174°; C10-C15-S16-C17 -166°; C15-S16-C17-C18 82° | 0.65 |
| 3 | C1-O2-C3-C4 -87°; C5-C6-C7-Cl8 -62°; C9-C10-Si11-C12 156°; C10-C15-S16-C17 54°; C15-S16-C17-C18 90° | 0.79 |
| 4 | C1-O2-C3-C4 -87°; C5-C6-C7-Cl8 -169°; C9-C10-Si11-C12 -83°; C10-C15-S16-C17 -134°; C15-S16-C17-C18 116° | 1.13 |
| 5 | C1-O2-C3-C4 -154°; C5-C6-C7-Cl8 67°; C9-C10-Si11-C12 67°; C10-C15-S16-C17 -165°; C15-S16-C17-C18 -111° | 1.86 |

**CO[C@@H]1CC[C@@H](CN)CC[C@@H]1N**

| conformer | shape | energy above the lowest (kcal/mol) |
| --- | --- | --- |
| 1 | C1-O2-C3-C4 -81°; C5-C6-C7-N8 -169°; C6-C7-N8-H24 -173°; C10-C11-N12-H31 -176° | 0.00 |
| 2 | C1-O2-C3-C4 -81°; C5-C6-C7-N8 -169°; C6-C7-N8-H24 -63°; C10-C11-N12-H31 -60° | 0.22 |
| 3 | C1-O2-C3-C4 -81°; C5-C6-C7-N8 -167°; C6-C7-N8-H24 56°; C10-C11-N12-H31 62° | 0.38 |
| 4 | C1-O2-C3-C4 -163°; C5-C6-C7-N8 -168°; C6-C7-N8-H24 -174°; C10-C11-N12-H31 -173° | 0.41 |
| 5 | C1-O2-C3-C4 -165°; C5-C6-C7-N8 -170°; C6-C7-N8-H24 -77°; C10-C11-N12-H31 -170° | 0.83 |